## Conformers (computed, gas phase, atoms numbered as in the SMILES, hydrogens last, machine-learned potential, ±0.1 kcal/mol)

### C[P@](c1c(N)c(NN)nn1C(=O)OCC(N)=O)[C@@H](S)[N+](=O)[O-]

conformer: shape | relative energy (kcal/mol)
1: C1-P2-C3-C4 -3°; C3-C4-N5-H26 -152°; C4-C6-N7-N8 175°; C6-N7-N8-H29 -28°; N9-N10-C11-O12 -168° | 0.00
2: C1-P2-C3-C4 -4°; C3-C4-N5-H26 -37°; C4-C6-N7-N8 -47°; C6-N7-N8-H29 157°; N9-N10-C11-O12 -167° | 0.27
3: C1-P2-C3-C4 129°; C3-C4-N5-H26 12°; C4-C6-N7-N8 -172°; C6-N7-N8-H29 27°; N9-N10-C11-O12 -165° | 1.04
4: C1-P2-C3-C4 -6°; C3-C4-N5-H26 -158°; C4-C6-N7-N8 78°; C6-N7-N8-H29 34°; N9-N10-C11-O12 -166° | 4.15
5: C1-P2-C3-C4 133°; C3-C4-N5-H26 9°; C4-C6-N7-N8 -170°; C6-N7-N8-H29 -85°; N9-N10-C11-O12 160° | 6.42

### C[P@](c1ccc2nn[nH]c2c1)[C@H](O)[Si](C)(C)[C@H](Br)[N+](=O)[O-]

1: C1-P2-C3-C4 176°; C1-P2-C12-O13 50°; P2-C12-O13-H30 61°; P2-C12-Si14-C15 -50°; C12-Si14-C17-Br18 -172° | 0.00
2: C1-P2-C3-C4 -21°; C1-P2-C12-O13 45°; P2-C12-O13-H30 61°; P2-C12-Si14-C15 -170°; C12-Si14-C17-Br18 -61° | 0.50
3: C1-P2-C3-C4 -16°; C1-P2-C12-O13 40°; P2-C12-O13-H30 58°; P2-C12-Si14-C15 34°; C12-Si14-C17-Br18 173° | 0.99
4: C1-P2-C3-C4 178°; C1-P2-C12-O13 42°; P2-C12-O13-H30 56°; P2-C12-Si14-C15 164°; C12-Si14-C17-Br18 173° | 1.13
5: C1-P2-C3-C4 -53°; C1-P2-C12-O13 -64°; P2-C12-O13-H30 164°; P2-C12-Si14-C15 78°; C12-Si14-C17-Br18 58°; hydrogen bond O13-H···O21 2.04 Å | 1.28

### C[P@](c1ccc2nn[nH]c2c1)[C@@H](O)[Si](C)(C)[C@@H](Br)[N+](=O)[O-]

1: C1-P2-C3-C4 -46°; C1-P2-C12-O13 42°; P2-C12-O13-H30 -166°; P2-C12-Si14-C15 44°; C12-Si14-C17-Br18 -54°; hydrogen bond O13-H···O20 2.03 Å | 0.00
2: C1-P2-C3-C4 -41°; C1-P2-C12-O13 42°; P2-C12-O13-H30 -73°; P2-C12-Si14-C15 -77°; C12-Si14-C17-Br18 80° | 1.59
3: C1-P2-C3-C4 28°; C1-P2-C12-O13 -77°; P2-C12-O13-H30 -56°; P2-C12-Si14-C15 -95°; C12-Si14-C17-Br18 169° | 2.12
4: C1-P2-C3-C4 -166°; C1-P2-C12-O13 -80°; P2-C12-O13-H30 -59°; P2-C12-Si14-C15 52°; C12-Si14-C17-Br18 172° | 2.65
5: C1-P2-C3-C4 -50°; C1-P2-C12-O13 41°; P2-C12-O13-H30 -70°; P2-C12-Si14-C15 153°; C12-Si14-C17-Br18 177° | 2.79

### C[P@](c1cncc(C#N)c1Cl)[C@H](N)S

1: C1-P2-C3-C4 4°; C1-P2-C12-N13 46°; P2-C12-N13-H21 168°; P2-C12-S14-H23 -49° | 0.00
2: C1-P2-C3-C4 2°; C1-P2-C12-N13 55°; P2-C12-N13-H21 -173°; P2-C12-S14-H23 73° | 0.25
3: C1-P2-C3-C4 -16°; C1-P2-C12-N13 176°; P2-C12-N13-H21 54°; P2-C12-S14-H23 72° | 0.48
4: C1-P2-C3-C4 4°; C1-P2-C12-N13 45°; P2-C12-N13-H21 -77°; P2-C12-S14-H23 179° | 0.74
5: C1-P2-C3-C4 -41°; C1-P2-C12-N13 -74°; P2-C12-N13-H21 178°; P2-C12-S14-H23 -76° | 1.34

### C[P@](c1cnco1)[C@H](/C=N/O)O[C@H]1CN1

1: C1-P2-C3-C4 131°; C1-P2-C8-C9 -69°; P2-C8-C9-N10 110°; C9-N10-O11-H23 -179°; P2-C8-O12-C13 -173° | 0.00
2: C1-P2-C3-C4 139°; C1-P2-C8-C9 -74°; P2-C8-C9-N10 3°; C9-N10-O11-H23 178°; P2-C8-O12-C13 -101° | 0.79
3: C1-P2-C3-C4 -54°; C1-P2-C8-C9 170°; P2-C8-C9-N10 112°; C9-N10-O11-H23 179°; P2-C8-O12-C13 -175° | 1.35
4: C1-P2-C3-C4 148°; C1-P2-C8-C9 171°; P2-C8-C9-N10 117°; C9-N10-O11-H23 180°; P2-C8-O12-C13 -161° | 1.91
5: C1-P2-C3-C4 -11°; C1-P2-C8-C9 -79°; P2-C8-C9-N10 8°; C9-N10-O11-H23 177°; P2-C8-O12-C13 -111° | 2.24

### C[P@](c1cnco1)[C@H](/C=N/O)O[C@@H]1CN1

1: C1-P2-C3-C4 148°; C1-P2-C8-C9 171°; P2-C8-C9-N10 120°; C9-N10-O11-H23 180°; P2-C8-O12-C13 -158° | 0.00
2: C1-P2-C3-C4 -107°; C1-P2-C8-C9 -65°; P2-C8-C9-N10 119°; C9-N10-O11-H23 -180°; P2-C8-O12-C13 -164° | 0.23
3: C1-P2-C3-C4 -14°; C1-P2-C8-C9 172°; P2-C8-C9-N10 -119°; C9-N10-O11-H23 -179°; P2-C8-O12-C13 -163° | 1.36
4: C1-P2-C3-C4 -70°; C1-P2-C8-C9 174°; P2-C8-C9-N10 -121°; C9-N10-O11-H23 -177°; P2-C8-O12-C13 -161° | 1.42
5: C1-P2-C3-C4 -1°; C1-P2-C8-C9 171°; P2-C8-C9-N10 116°; C9-N10-O11-H23 179°; P2-C8-O12-C13 -170° | 2.63